Interaction energies of C/C(O)=C/CCl and benzonitrile (N#Cc1ccccc1), Cl···C (computed, isolated molecules, molecules kept rigid in the shapes that they have in contact, zero with the same shapes far apart, ±0.4 kJ/mol):

| distance (Å) | energy (kJ/mol) |
| --- | --- |
| 3.31 | -15 |
| 3.51 | -21 |
| 3.71 | -22 |
| 3.91 | -21 |
| 4.11 | -20 |
| 4.41 | -16 |
| 4.71 | -13 |
| 5.21 | -9 |
| 5.71 | -6 |
| 6.71 | -3 |
| 7.71 | -2 |
| 9.71 | -1 |